## Geometry, computed (gas phase, Å, at the energy minimum)

### N#Cc1nc2cnc(CN)cc2s1, C8H6N4S

19
C8H6N4S
N 0.283 -3.392 0.005
N -0.294 2.930 -0.161
H 0.417 -3.469 -0.995
C -0.538 -0.707 -0.076
H 0.460 -4.306 0.395
C -2.264 4.138 -0.810
S -2.325 1.393 -0.719
H 1.251 -2.572 1.649
N -2.898 5.079 -1.039
H 2.232 -2.492 0.201
N 1.696 -0.059 0.580
C -1.533 2.939 -0.541
C 0.752 -0.998 0.335
C 1.386 1.216 0.431
C 1.206 -2.416 0.570
H 2.153 1.951 0.635
H -1.243 -1.505 -0.246
C 0.112 1.626 0.020
C -0.852 0.642 -0.235

Rotational constants (GHz): 2.203, 0.385, 0.329

### COc1cc([N+](=O)[O-])oc1C(=O)O, C6H5NO6

18
C6H5NO6
N -2.614 1.564 0.489
O -1.166 -3.127 0.721
H 2.553 1.719 0.017
C -1.429 0.782 0.278
C -0.057 -2.470 0.342
O -1.525 -0.527 0.476
H -0.916 -4.058 0.775
H 3.563 0.710 -1.043
O 1.004 -2.997 0.129
O -2.493 2.768 0.297
C 2.549 1.014 -0.815
H 2.097 1.477 -1.692
C -0.281 -1.035 0.214
O -3.628 0.983 0.833
H 0.107 2.200 -0.312
C 0.572 -0.015 -0.145
C -0.190 1.190 -0.102
O 1.855 -0.178 -0.462

Rotational constants (GHz): 1.110, 0.622, 0.400

### N[C@@H](C(=O)O)c1ccnc2ccncc12, C10H9N3O2

24
C10H9N3O2
C 0.035 1.905 -1.660
N 0.444 2.600 -0.626
H -2.483 -1.392 -0.263
H 0.182 -1.066 2.136
H 0.292 -2.135 0.251
C 1.126 1.957 2.883
C 0.282 0.549 0.694
C -0.417 -2.295 -1.728
H 1.232 3.680 1.609
O 0.849 -2.556 -2.099
N -1.756 -1.799 0.313
H 1.459 2.469 3.775
C -0.265 0.522 -1.630
N 0.840 0.637 3.041
C -0.476 -1.648 -0.352
C 0.569 1.925 0.553
H -0.592 0.039 -2.541
C 1.005 2.628 1.697
H -0.069 2.447 -2.592
C -0.139 -0.174 -0.457
C 0.431 -0.025 1.983
O -1.372 -2.545 -2.414
H 0.808 -2.942 -2.983
H -1.984 -2.780 0.411

Rotational constants (GHz): 1.184, 0.430, 0.354